## Computed effects of one substituent (gas phase, 298.15 K, ±0.5 kcal/mol)

### Bond dissociation enthalpy

| substituent | molecule | product | bond dissociation enthalpy (kcal/mol) |
| --- | --- | --- | --- |
| dimethylamino | CN(C)COC(=N)C[N+](=O)[O-] | CN(C)COC(=[N])C[N+](=O)[O-] + [H] | 99.0 |
| 4-aminophenyl | N=C(C[N+](=O)[O-])OCc1ccc(N)cc1 | [N]=C(C[N+](=O)[O-])OCc1ccc(N)cc1 + [H] | 99.6 |
| H | COC(=N)C[N+](=O)[O-] | COC(=[N])C[N+](=O)[O-] + [H] | 100.0 |
| fluoromethyl | N=C(C[N+](=O)[O-])OCCF | [N]=C(C[N+](=O)[O-])OCCF + [H] | 100.1 |
| 2-thienyl | N=C(C[N+](=O)[O-])OCc1cccs1 | [N]=C(C[N+](=O)[O-])OCc1cccs1 + [H] | 100.2 |
| methylsulfinyl | CS(=O)COC(=N)C[N+](=O)[O-] | CS(=O)COC(=[N])C[N+](=O)[O-] + [H] | 100.8 |
| formyl | N=C(C[N+](=O)[O-])OCC=O | [N]=C(C[N+](=O)[O-])OCC=O + [H] | 101.8 |

| substituent | molecule | product | bond dissociation enthalpy (kcal/mol) |
| --- | --- | --- | --- |
| bromo | O=C(CBr)OCO | O=[C]CBr + [O]CO | 96.6 |
| fluoro | O=C(CF)OCO | O=[C]CF + [O]CO | 98.4 |
| amino | NCC(=O)OCO | NC[C]=O + [O]CO | 98.5 |
| azido | [N-]=[N+]=NCC(=O)OCO | [N-]=[N+]=NC[C]=O + [O]CO | 98.6 |
| acetoxy | CC(=O)OCC(=O)OCO | CC(=O)OC[C]=O + [O]CO | 99.0 |
| H | CC(=O)OCO | C[C]=O + [O]CO | 99.1 |
| formyl | O=CCC(=O)OCO | O=[C]CC=O + [O]CO | 99.1 |
| ethyl | CCCC(=O)OCO | CCC[C]=O + [O]CO | 99.2 |
| methoxycarbonyl | COC(=O)CC(=O)OCO | COC(=O)C[C]=O + [O]CO | 99.3 |
| aminomethyl | NCCC(=O)OCO | NCC[C]=O + [O]CO | 99.7 |
| hydroxy | O=C(CO)OCO | O=[C]CO + [O]CO | 100.3 |
| methylsulfonyl | CS(=O)(=O)CC(=O)OCO | CS(=O)(=O)C[C]=O + [O]CO | 100.5 |

### Proton affinity

| substituent | molecule | product | proton affinity (kcal/mol) |
| --- | --- | --- | --- |
| trifluoromethyl | O=Cc1nccc(C(F)(F)F)n1 | O=Cc1nccc(C(F)(F)F)[nH+]1 | 203.2 |
| chloro | O=Cc1nccc(Cl)n1 | O=Cc1nccc(Cl)[nH+]1 | 207.4 |
| formyl | O=Cc1ccnc(C=O)n1 | O=Cc1ccnc(C=O)[nH+]1 | 207.8 |
| carboxy | O=Cc1nccc(C(=O)O)n1 | O=Cc1nccc(C(=O)O)[nH+]1 | 208.7 |
| ethynyl | C#Cc1ccnc(C=O)n1 | C#Cc1ccnc(C=O)[nH+]1 | 214.3 |
| methoxycarbonyl | COC(=O)c1ccnc(C=O)n1 | COC(=O)c1ccnc(C=O)[nH+]1 | 215.6 |
| methylthio | CSc1ccnc(C=O)n1 | CSc1ccnc(C=O)[nH+]1 | 216.3 |
| vinyl | C=Cc1ccnc(C=O)n1 | C=Cc1ccnc(C=O)[nH+]1 | 217.3 |
| ethyl | CCc1ccnc(C=O)n1 | CCc1ccnc(C=O)[nH+]1 | 218.7 |
| cyclopropyl | O=Cc1nccc(C2CC2)n1 | O=Cc1nccc(C2CC2)[nH+]1 | 218.8 |
| benzyl | O=Cc1nccc(Cc2ccccc2)n1 | O=Cc1nccc(Cc2ccccc2)[nH+]1 | 223.0 |
| aminomethyl | NCc1ccnc(C=O)n1 | NCc1ccnc(C=O)[nH+]1 | 224.1 |